**Geometry of CC(=O)c1[nH]c(B(O)O[C@@H](O)C2CCOCC2)nc1C, C12H19BN2O5, calculated (isolated molecules, Å, at the energy minimum)**

39
CC(=O)c1[nH]c(B(O)O[C@@H](O)C2CCOCC2)nc1C
H 0.2074 -1.8577 0.7403
O -0.0998 4.7810 2.8923
C -0.0333 -5.9779 0.1603
C 0.4836 2.9157 0.7768
H -0.9826 -6.1776 -0.3355
C 0.7300 4.4150 0.6401
H -1.4223 -5.2460 -2.5716
H 1.4025 2.4418 1.1387
O 0.2699 -4.1663 1.6840
C 0.0706 -4.5264 0.5354
C -0.1246 -1.4689 -1.3157
H -0.5747 -4.3351 -3.8228
H 0.9951 2.4920 -1.2743
H 0.7616 -6.2413 -0.5376
H 1.9024 4.6150 2.4393
C -0.2995 -3.5487 -1.8881
N 0.0375 -2.1957 -0.1933
C 0.9780 5.0253 2.0093
H 1.5896 4.6084 -0.0066
C -0.2898 3.3919 3.0947
H -1.5671 3.0571 1.4085
O -0.2821 0.6098 -2.7037
B -0.0862 0.0792 -1.4631
C -0.5039 -4.7077 -2.8048
N -0.3317 -2.2711 -2.3634
H -0.1436 4.8866 0.1888
H -1.1113 2.4612 -1.9588
H 0.6183 2.9624 3.5398
C 0.1877 2.2843 -0.5654
C -0.6235 2.6741 1.7982
C -0.0677 -3.5220 -0.5189
H 1.0812 6.1063 1.9460
O 0.1403 0.8614 -0.3847
H -1.0996 3.2991 3.8149
H 0.3201 -5.4172 -2.7512
O -1.0226 2.7675 -1.0511
H -0.4166 -0.1006 -3.3415
H 0.0515 -6.5816 1.0580
H -0.7446 1.6066 1.9868

Rotational constants (GHz): 0.687, 0.134, 0.116